# Isomers, calculated (gas phase, 298.15 K, ±0.2 kcal/mol)

## C7H15NOSi

{"isomer": "CC(=O)C/N=C/[Si](C)(C)C", "enthalpy_above_the_lowest_of_these_kcal_per_mol": 0.0}
{"isomer": "CC(=O)C/N=C\\[Si](C)(C)C", "enthalpy_above_the_lowest_of_these_kcal_per_mol": 2.9}

## C5H10F2Si

{"isomer": "C=CC[SiH2]CC(F)F", "enthalpy_above_the_lowest_of_these_kcal_per_mol": 0.0}
{"isomer": "C=C(C)C[SiH2]C(F)F", "enthalpy_above_the_lowest_of_these_kcal_per_mol": 8.9}
{"isomer": "FC(F)[C@H]1CC[C@@H]1[SiH3]", "enthalpy_above_the_lowest_of_these_kcal_per_mol": 13.1}
{"isomer": "FC(F)[SiH2]CC1CC1", "enthalpy_above_the_lowest_of_these_kcal_per_mol": 19.2}

## C10H15N

{"isomer": "C=C/C=C/C=C/C=C/N(C)C", "enthalpy_above_the_lowest_of_these_kcal_per_mol": 0.0}
{"isomer": "C=C/C=C/C=C\\C=C\\N(C)C", "enthalpy_above_the_lowest_of_these_kcal_per_mol": 0.6}
{"isomer": "C=C/C=C/C=C/C=C\\N(C)C", "enthalpy_above_the_lowest_of_these_kcal_per_mol": 3.9}
{"isomer": "C=C/C=C/C=C\\C=C/N(C)C", "enthalpy_above_the_lowest_of_these_kcal_per_mol": 6.3}